Bond strengths (calculated, gas phase, 298.15 K, ±1.6 kJ/mol):

O=C=CCF

| bond | radicals formed | bond dissociation enthalpy (kJ/mol) |
| --- | --- | --- |
| C-H | O=C=C[CH]F + [H] (hydrogen atom) | 393 |
| C-C | [CH]=C=O + [CH2]F | 396 |
| C-F | [CH2]C=C=O + [F] (fluorine atom) | 426 |
| C-H | O=C=[C]CF + [H] (hydrogen atom) | 430 |

O=C=CCO

| bond | radicals formed | bond dissociation enthalpy (kJ/mol) |
| --- | --- | --- |
| C-O | [CH2]C=C=O + [OH] (hydroxyl radical) | 350 |
| C-C | [CH]=C=O + [CH2]O | 376 |
| C-H | O=C=C[CH]O + [H] (hydrogen atom) | 376 |
| C-H | O=C=[C]CO + [H] (hydrogen atom) | 427 |
| O-H | [O]CC=C=O + [H] (hydrogen atom) | 445 |

O=C=CCl

| bond | radicals formed | bond dissociation enthalpy (kJ/mol) |
| --- | --- | --- |
| C-Cl | [CH]=C=O + [Cl] (chlorine atom) | 328 |
| C-H | O=C=[C]Cl + [H] (hydrogen atom) | 421 |

O=C=CF

| bond | radicals formed | bond dissociation enthalpy (kJ/mol) |
| --- | --- | --- |
| C-F | [CH]=C=O + [F] (fluorine atom) | 416 |
| C-H | O=C=[C]F + [H] (hydrogen atom) | 425 |

O=C=CO

| bond | radicals formed | bond dissociation enthalpy (kJ/mol) |
| --- | --- | --- |
| O-H | [O]C=C=O + [H] (hydrogen atom) | 303 |
| C-O | [CH]=C=O + [OH] (hydroxyl radical) | 364 |
| C-H | O=C=[C]O + [H] (hydrogen atom) | 387 |

O=C=COC(F)(F)F

| bond | radicals formed | bond dissociation enthalpy (kJ/mol) |
| --- | --- | --- |
| C-O | [O]C=C=O + F[C](F)F | 290 |
| C-O | [CH]=C=O + [O]C(F)(F)F | 372 |
| C-H | O=C=[C]OC(F)(F)F + [H] (hydrogen atom) | 414 |
| C-F | O=C=CO[C](F)F + [F] (fluorine atom) | 538 |